**Bond dissociation enthalpy by substituent (calculated, gas phase, 298.15 K, ±2 kJ/mol)**

substituent: molecule; product; bond dissociation enthalpy (kJ/mol)
- trimethylsilyl: COc1cc([Si](C)(C)C)on1; COc1[c]c([Si](C)(C)C)on1 + [H]; 508
- silyl: COc1cc([SiH3])on1; COc1[c]c([SiH3])on1 + [H]; 510
- tert-butyl: COc1cc(C(C)(C)C)on1; COc1[c]c(C(C)(C)C)on1 + [H]; 510
- phenyl: COc1cc(-c2ccccc2)on1; COc1[c]c(-c2ccccc2)on1 + [H]; 510
- isopropyl: COc1cc(C(C)C)on1; COc1[c]c(C(C)C)on1 + [H]; 511
- aminomethyl: COc1cc(CN)on1; COc1[c]c(CN)on1 + [H]; 511
- benzyl: COc1cc(Cc2ccccc2)on1; COc1[c]c(Cc2ccccc2)on1 + [H]; 511
- methylthio: COc1cc(SC)on1; COc1[c]c(SC)on1 + [H]; 512
- H: COc1ccon1; COc1[c]con1 + [H]; 512
- ethynyl: C#Cc1cc(OC)no1; C#Cc1[c]c(OC)no1 + [H]; 514
- carbamoyl: COc1cc(C(N)=O)on1; COc1[c]c(C(N)=O)on1 + [H]; 517
- hydroxy: COc1cc(O)on1; COc1[c]c(O)on1 + [H]; 517

- methylthio: CSCCCCCCl; [CH2]CCSC + [CH2]CCl; 371
- amino: NCCCCCCl; [CH2]CCN + [CH2]CCl; 372
- mercapto: SCCCCCCl; [CH2]CCS + [CH2]CCl; 372
- methyl: CCCCCCCl; [CH2]CCC + [CH2]CCl; 372
- H: CCCCCCl; [CH2]CC + [CH2]CCl; 372
- trifluoromethyl: FC(F)(F)CCCCCCl; [CH2]CCC(F)(F)F + [CH2]CCl; 372
- ethyl: CCCCCCCCl; [CH2]CCCC + [CH2]CCl; 372
- cyclopropyl: ClCCCCCC1CC1; [CH2]CCl + [CH2]CCC1CC1; 372
- phenyl: ClCCCCCc1ccccc1; [CH2]CCl + [CH2]CCc1ccccc1; 373
- hydroxy: OCCCCCCl; [CH2]CCO + [CH2]CCl; 373
- ethynyl: C#CCCCCCCl; C#CCC[CH2] + [CH2]CCl; 373
- formyl: O=CCCCCCCl; [CH2]CCC=O + [CH2]CCl; 374

- trifluoromethoxy: OCCCC(=S)OCOC(F)(F)F; OCC[CH]C(=S)OCOC(F)(F)F + [H]; 364
- tert-butyl: CC(C)(C)COC(=S)CCCO; CC(C)(C)COC(=S)[CH]CCO + [H]; 369
- fluoromethyl: OCCCC(=S)OCCF; OCC[CH]C(=S)OCCF + [H]; 370
- H: COC(=S)CCCO; COC(=S)[CH]CCO + [H]; 371
- cyclobutyl: OCCCC(=S)OCC1CCC1; OCC[CH]C(=S)OCC1CCC1 + [H]; 371
- phenoxy: OCCCC(=S)OCOc1ccccc1; OCC[CH]C(=S)OCOc1ccccc1 + [H]; 371
- isopropenyl: C=C(C)COC(=S)CCCO; C=C(C)COC(=S)[CH]CCO + [H]; 373
- allyl: C=CCCOC(=S)CCCO; C=CCCOC(=S)[CH]CCO + [H]; 374
- dimethylamino: CN(C)COC(=S)CCCO; CN(C)COC(=S)[CH]CCO + [H]; 375
- dihydroxyboryl: OCCCC(=S)OCB(O)O; OCC[CH]C(=S)OCB(O)O + [H]; 376
- methyl: CCOC(=S)CCCO; CCOC(=S)[CH]CCO + [H]; 377